Geometry (computed, isolated molecules, Å, at the energy minimum):

8
C2H3FN2
C -0.3368 0.3411 0.7942
N 0.3604 -0.1937 -1.4303
C 0.1201 -0.6236 -0.2224
H -0.9257 1.1384 0.3450
H 0.4420 -1.6282 -0.0146
H -0.9268 -0.1677 1.5522
N 0.5359 0.1800 -2.4864
F 0.7308 0.9538 1.4623

Structure: [N-]=[N+]=CCF

28
C9H17NO
O -0.4187 1.6420 -2.1612
H -2.3240 -0.9653 1.4418
H 1.2763 -1.9571 1.1417
H 2.1222 -1.2769 -0.9670
H 2.0814 0.9888 -1.8449
C -0.4688 -1.0475 0.3065
H -0.9243 0.9429 0.2161
C 0.8639 -0.0578 2.0625
H 1.0381 0.9852 1.7961
H 1.6168 -0.3192 2.8043
C 0.0250 0.4916 -1.4949
H -0.6019 -1.8992 -0.3650
C -1.6188 1.4333 -2.8836
H 2.9264 -0.2505 0.2019
C 1.4338 0.7525 -1.0006
H -2.4234 1.1042 -2.2275
H -1.8786 2.3831 -3.3411
N -0.8949 0.1505 -0.4197
C 1.9563 -0.4700 -0.2477
H -1.0981 0.7066 2.6489
H -0.5872 -0.6649 3.6002
H 1.4041 1.6351 -0.3573
H -1.4698 0.6848 -3.6674
C -0.5772 -0.2491 2.5945
H 0.0301 -0.3665 -2.1851
C -1.2703 -1.1946 1.5923
C 0.9779 -0.9556 0.8181
H -1.1964 -2.2262 1.9382

Structure: CO[C@H]1CC[C@H]2CCC[C@H]2N1

28
C9H17NO
H 1.1928 -1.4710 -0.0289
H -0.4334 2.1946 0.7811
H -2.8121 0.9280 -0.3389
C -1.6117 -1.8925 -0.3420
H -3.1387 -1.6384 1.2073
H 0.9847 -1.6919 -1.7650
C -2.8493 -1.1781 0.2641
H -2.7880 0.7111 1.4116
H 3.4336 2.1115 0.9096
C 3.1207 1.1123 1.2305
C 1.4805 0.3321 -1.1853
H 3.4068 0.9692 2.2688
H 1.5875 2.3278 -0.3687
H 3.6411 0.3711 0.6188
C 1.1616 1.3550 -0.0971
H -3.7096 -1.2476 -0.3990
O 1.7212 0.9721 1.1649
C 0.7909 -1.0100 -0.9352
C -0.6910 -0.7503 -0.7532
H -0.5121 -0.1877 1.2904
H -1.1165 -2.5043 0.4151
C -2.4312 0.2996 0.4678
C -0.9162 0.2516 0.3665
H 2.5612 0.2099 -1.2602
H 1.1393 0.7490 -2.1349
N -0.2600 1.5132 0.0524
H -1.8710 -2.5480 -1.1720
H -1.0810 -0.2884 -1.6686

Structure: CO[C@H]1CC[C@H]2CCC[C@@H]2N1

28
C9H17NO
C 1.1433 -1.9264 -0.4491
N -0.7747 -0.3346 -0.8716
H -0.0164 -0.9315 1.6718
H 0.3816 -2.6518 -0.1534
C 0.6727 -0.2409 1.1662
H 2.7887 0.1255 1.1702
H -3.7406 1.2832 -2.6373
H 2.2785 -0.8803 2.5173
H 3.2734 -1.8724 0.0536
O -2.5446 1.1994 -1.0145
H 0.2378 1.3867 2.5368
C 2.3134 -1.9218 0.5645
H -1.4178 -0.9667 -0.4006
C 0.2379 1.1805 1.4654
C -1.1606 1.4088 0.8831
C -2.6837 1.1554 -2.4232
H -2.1205 1.9688 -2.8901
H 1.2208 0.1763 -0.8504
C 0.5594 -0.5282 -0.3287
H -0.5540 1.6929 -1.1622
H -2.3349 0.2058 -2.8264
H -1.8933 0.7948 1.4136
C 2.1024 -0.6723 1.4631
H -1.4676 2.4490 0.9915
H 1.4536 -2.1714 -1.4625
H 0.9482 1.8763 1.0066
C -1.2207 1.0297 -0.5905
H 2.3178 -2.8347 1.1571

Structure: CO[C@H]1CC[C@@H]2CCC[C@H]2N1